Acidities, calculated (isolated molecules, 298.15 K, ±2 kJ/mol)

C=CC=CC(=O)C(F)F:

ion formed: atom; deprotonation enthalpy (kJ/mol)
C=CC=CC(=O)[C-](F)F: C; 1506.2

CNc1cc(S(N)(=O)=O)ccc1OC(C)CCO:

CNc1cc(S([NH-])(=O)=O)ccc1OC(C)CCO: N; 1426.9
C[N-]c1cc(S(N)(=O)=O)ccc1OC(C)CCO: N; 1475.0
CNc1cc(S(N)(=O)=O)ccc1OC(C)CC[O-]: O; 1502.6

NC(=O)C(Br)CCC=O:

NC(=O)C(Br)C[CH-]C=O: C; 1435.3
[NH-]C(=O)C(Br)CCC=O: N; 1452.9
NC(=O)[C-](Br)CCC=O: C; 1500.6

CC(CC(N)=O)c1ccccc1:

CC(CC([NH-])=O)c1ccccc1: N; 1496.5
CC([CH-]C(N)=O)c1ccccc1: C; 1547.1

CN(C)c1ccc2nc(C3CC3)[nH]c2c1:

CN(C)c1ccc2nc(C3CC3)[n-]c2c1: N; 1427.6